## Computed electron affinities of radicals (gas phase, 298.15 K, ±2 kJ/mol)

| radical | anion | electron affinity (kJ/mol) |
| --- | --- | --- |
| C=Cc1cc(C[NH])ccn1 | C=Cc1cc(C[NH-])ccn1 | 124.6 |